## Bond strengths, calculated (isolated molecules, 298.15 K, ±0.02 eV)

### Cc1ccc(C(O)C(C)O)cc1

bond,radicals formed,bond dissociation enthalpy (eV)
C-C,Cc1ccc([CH]O)cc1 + C[CH]O,3.229
C-H,Cc1ccc([C](O)C(C)O)cc1 + [H],3.690
C-O,Cc1ccc([CH]C(C)O)cc1 + [OH],3.767
C-C,Cc1ccc(C(O)[CH]O)cc1 + [CH3],3.819
C-H,[CH2]c1ccc(C(O)C(C)O)cc1 + [H],3.925
C-H,C[C](O)C(O)c1ccc(C)cc1 + [H],4.089
C-O,C[CH]C(O)c1ccc(C)cc1 + [OH],4.272
C-C,Cc1cc[c]cc1 + CC(O)[CH]O,4.406
C-H,[CH2]C(O)C(O)c1ccc(C)cc1 + [H],4.456
C-C,[CH3] + CC(O)C(O)c1cc[c]cc1,4.487
O-H,Cc1ccc(C([O])C(C)O)cc1 + [H],4.621
O-H,Cc1ccc(C(O)C(C)[O])cc1 + [H],4.644
C-H,Cc1[c]cc(C(O)C(C)O)cc1 + [H],4.874
C-H,Cc1c[c]c(C(O)C(C)O)cc1 + [H],4.885

### Cc1ccc(C(O)C(O)CCC#N)cc1

bond,radicals formed,bond dissociation enthalpy (eV)
C-C,Cc1ccc([CH]O)cc1 + N#CCC[CH]O,3.262
C-C,[CH2]C(O)C(O)c1ccc(C)cc1 + [CH2]C#N,3.706
C-H,Cc1ccc([C](O)C(O)CCC#N)cc1 + [H],3.725
C-O,Cc1ccc([CH]C(O)CCC#N)cc1 + [OH],3.733
C-C,Cc1ccc(C(O)[CH]O)cc1 + [CH2]CC#N,3.901
C-H,[CH2]c1ccc(C(O)C(O)CCC#N)cc1 + [H],3.938
C-H,Cc1ccc(C(O)C(O)C[CH]C#N)cc1 + [H],4.054
C-H,Cc1ccc(C(O)[C](O)CCC#N)cc1 + [H],4.128
C-O,Cc1ccc(C(O)[CH]CCC#N)cc1 + [OH],4.309
C-C,Cc1cc[c]cc1 + N#CCCC(O)[CH]O,4.375
C-H,Cc1ccc(C(O)C(O)[CH]CC#N)cc1 + [H],4.432
C-C,[CH3] + N#CCCC(O)C(O)c1cc[c]cc1,4.497
O-H,Cc1ccc(C([O])C(O)CCC#N)cc1 + [H],4.651
O-H,Cc1ccc(C(O)C([O])CCC#N)cc1 + [H],4.681
C-H,Cc1c[c]c(C(O)C(O)CCC#N)cc1 + [H],4.883
C-H,Cc1[c]cc(C(O)C(O)CCC#N)cc1 + [H],4.887
C-C,[CH2]CC(O)C(O)c1ccc(C)cc1 + [C]#N,5.307

### Cc1ccc(CC(O)C(N)O)cc1

bond,radicals formed,bond dissociation enthalpy (eV)
C-C,[CH2]c1ccc(C)cc1 + NC(O)[CH]O,3.235
C-C,Cc1ccc(C[CH]O)cc1 + N[CH]O,3.743
C-N,Cc1ccc(CC(O)[CH]O)cc1 + [NH2],3.869
C-H,[CH2]c1ccc(CC(O)C(N)O)cc1 + [H],3.887
C-H,Cc1ccc([CH]C(O)C(N)O)cc1 + [H],3.898
C-H,Cc1ccc(C[C](O)C(N)O)cc1 + [H],4.097
C-H,Cc1ccc(CC(O)[C](N)O)cc1 + [H],4.126
C-O,Cc1ccc(CC(O)[CH]N)cc1 + [OH],4.131
C-O,Cc1ccc(C[CH]C(N)O)cc1 + [OH],4.331
N-H,Cc1ccc(CC(O)C([NH])O)cc1 + [H],4.426
C-C,[CH3] + NC(O)C(O)Cc1cc[c]cc1,4.489
C-C,Cc1cc[c]cc1 + [CH2]C(O)C(N)O,4.547
O-H,Cc1ccc(CC(O)C(N)[O])cc1 + [H],4.621
O-H,Cc1ccc(CC([O])C(N)O)cc1 + [H],4.645
C-H,Cc1[c]cc(CC(O)C(N)O)cc1 + [H],4.870
C-H,Cc1c[c]c(CC(O)C(N)O)cc1 + [H],4.878